Reaction energies (calculated, isolated molecules, 298.15 K, ±3 kJ/mol)

{"reaction": "C[Si](C)(C)N=CC(Br)CS -> C[Si](C)(C)N=CC=CS + Br", "reaction_enthalpy_kj_per_mol": 44.4, "gibbs_energy_of_reaction_kj_per_mol": 1.8}